Calculated conformers (isolated molecules, atoms numbered as in the SMILES, hydrogens last, from a machine-learned potential, ±0.1 kcal/mol)

ClCNCC1CC1

| conformer | shape | energy above the lowest (kcal/mol) |
| --- | --- | --- |
| 1 | Cl1-C2-N3-C4 -63°; C2-N3-C4-C5 178°; N3-C4-C5-C6 -152° | 0.00 |
| 2 | Cl1-C2-N3-C4 61°; C2-N3-C4-C5 64°; N3-C4-C5-C6 -91° | 0.05 |
| 3 | Cl1-C2-N3-C4 -64°; C2-N3-C4-C5 175°; N3-C4-C5-C6 79° | 1.21 |
| 4 | Cl1-C2-N3-C4 59°; C2-N3-C4-C5 54°; N3-C4-C5-C6 141° | 1.28 |

ClCNCCl

| conformer | shape | energy above the lowest (kcal/mol) |
| --- | --- | --- |
| 1 | Cl1-C2-N3-C4 64°; C2-N3-C4-Cl5 76° | 0.00 |
| 2 | Cl1-C2-N3-C4 -165°; C2-N3-C4-Cl5 -62° | 0.87 |
| 3 | Cl1-C2-N3-C4 80°; C2-N3-C4-Cl5 -176° | 5.83 |
| 4 | Cl1-C2-N3-C4 -175°; C2-N3-C4-Cl5 175° | 7.05 |

FCNCC1CC1

| conformer | shape | energy above the lowest (kcal/mol) |
| --- | --- | --- |
| 1 | F1-C2-N3-C4 62°; C2-N3-C4-C5 179°; N3-C4-C5-C6 85° | 0.00 |
| 2 | F1-C2-N3-C4 59°; C2-N3-C4-C5 64°; N3-C4-C5-C6 -160° | 0.44 |
| 3 | F1-C2-N3-C4 64°; C2-N3-C4-C5 -82°; N3-C4-C5-C6 -151° | 0.55 |
| 4 | F1-C2-N3-C4 62°; C2-N3-C4-C5 -178°; N3-C4-C5-C6 -149° | 1.15 |
| 5 | F1-C2-N3-C4 59°; C2-N3-C4-C5 56°; N3-C4-C5-C6 72° | 1.56 |

FCNCF

| conformer | shape | energy above the lowest (kcal/mol) |
| --- | --- | --- |
| 1 | F1-C2-N3-C4 72°; C2-N3-C4-F5 -72° | 0.00 |
| 2 | F1-C2-N3-C4 74°; C2-N3-C4-F5 106° | 1.16 |